# Calculated acidities (gas phase, 298.15 K, machine-learned potential, ±0.6 kcal/mol)

## NCCS(=O)(=O)O

| ion formed | atom | deprotonation enthalpy (kcal/mol) |
| --- | --- | --- |
| NCCS(=O)(=O)[O-] | O | 319.7 |
| NC[CH-]S(=O)(=O)O | C | 365.2 |

## O=S(=O)(COC(F)(F)F)c1n[nH]c(C(F)CCc2cccnc2)n1

| ion formed | atom | deprotonation enthalpy (kcal/mol) |
| --- | --- | --- |
| O=S(=O)(COC(F)(F)F)c1n[n-]c(C(F)CCc2cccnc2)n1 | N | 317.7 |
| O=S(=O)([CH-]OC(F)(F)F)c1n[nH]c(C(F)CCc2cccnc2)n1 | C | 347.6 |

## c1ccc(Cc2nc3ccccc3[nH]2)cc1

| ion formed | atom | deprotonation enthalpy (kcal/mol) |
| --- | --- | --- |
| c1ccc(Cc2nc3ccccc3[n-]2)cc1 | N | 339.4 |